## Calculated electron affinities of radicals (isolated molecules, 298.15 K, from a machine-learned potential, ±1.9 kJ/mol)

| radical | anion | electron affinity (kJ/mol) |
| --- | --- | --- |
| [CH2]S(=O)C(=O)C(=O)Cl | [CH2-]S(=O)C(=O)C(=O)Cl | 263.6 |
| CSC(=O)C(=O)B([O])O | CSC(=O)C(=O)B([O-])O | 343.4 |
| [CH2]C(=O)C(=O)C(=O)SC | [CH2-]C(=O)C(=O)C(=O)SC | 259.8 |
| CSC(=O)C(=O)[CH]F | CSC(=O)C(=O)[CH-]F | 247.9 |
| [NH]C(=O)C(=O)B(O)O | [NH-]C(=O)C(=O)B(O)O | 394.7 |
| NC(=O)C(=O)B([O])O | NC(=O)C(=O)B([O-])O | 381.2 |